## Electron affinities of radicals (computed, gas phase, 298.15 K, ±2 kJ/mol)

| radical | anion | electron affinity (kJ/mol) |
| --- | --- | --- |
| CC(=O)N1C[C]1S(C)(=O)=O | CC(=O)N1C[C-]1S(C)(=O)=O | 231.6 |
| [CH2]S(=O)(=O)C1CN1C(C)=O | [CH2-]S(=O)(=O)C1CN1C(C)=O | 237.0 |
| [CH2]C(=O)N1CC1S(C)(=O)=O | [CH2-]C(=O)N1CC1S(C)(=O)=O | 245.1 |